Calculated reaction enthalpies from bond strengths (isolated molecules, 298.15 K, bond dissociation enthalpies in kcal/mol, from a machine-learned potential, ±0.6 kcal/mol)

COCC(=O)CCN + F → COCC(=O)CCF + N: ΔH 3.5 kcal/mol
  broken: C-N in COCC(=O)CCN 86.6, F-H in F 136.3
  formed: C-F in COCC(=O)CCF 112.2, N-H in N 107.2

COCCC(=O)Cc1ccc(C(F)(F)F)cc1 + O → O=C(CCO)Cc1ccc(C(F)(F)F)cc1 + CO: ΔH 3.8 kcal/mol
  broken: C-O in COCCC(=O)Cc1ccc(C(F)(F)F)cc1 86.0, O-H in O 118.6
  formed: C-O in O=C(CCO)Cc1ccc(C(F)(F)F)cc1 96.1, O-H in CO 104.7

COP(=O)(CC(=O)CC1CC1)OC + C → CCC1CC1 + COP(=O)(CC=O)OC: ΔH 10.7 kcal/mol
  broken: C-C in COP(=O)(CC(=O)CC1CC1)OC 83.3, C-H in C 104.7
  formed: C-C in CCC1CC1 86.7, C-H in COP(=O)(CC=O)OC 90.6

COP(=O)(OC)OCC(=O)Cc1ccccc1 + OO → COO + COP(=O)(O)OCC(=O)Cc1ccccc1: ΔH -8.1 kcal/mol
  broken: O-P in COP(=O)(OC)OCC(=O)Cc1ccccc1 112.3, O-O in OO 50.1
  formed: O-O in COO 44.1, P-O in COP(=O)(O)OCC(=O)Cc1ccccc1 126.4